Geometry (calculated, isolated molecules, Å, at the energy minimum)

C=C/C(=C\F)c1nscc1O, C7H6FNOS:

Rotational constants (GHz): 1.525, 0.703, 0.551

17
C=C/C(=C\F)c1nscc1O
C 1.64 0.94 1.38
C 1.30 -1.19 0.24
C -2.38 1.15 -0.84
H 1.14 -2.92 -0.95
S -1.51 2.55 -1.29
H 2.00 -1.65 0.92
H 0.15 -1.47 -1.52
C 0.94 0.20 0.51
H 1.43 1.97 1.62
H -1.13 -1.42 0.50
N -0.07 2.04 -0.70
C -0.20 0.84 -0.15
H -3.43 1.02 -1.03
F 2.71 0.45 2.02
O -1.91 -0.89 0.32
C 0.83 -1.90 -0.80
C -1.52 0.29 -0.21

C=C/C(=C/c1oc(CO)nc1/C=N/O)c1cnco1, C12H11N3O4:

Rotational constants (GHz): 0.472, 0.314, 0.198

30
C=C/C(=C/c1oc(CO)nc1/C=N/O)c1cnco1
O -2.19 0.10 -0.62
H -2.93 2.04 3.83
H 1.78 -0.86 -4.00
O -0.00 0.08 -3.79
C 0.17 -0.14 1.33
C -0.93 0.64 1.38
N -2.32 2.01 -1.76
O 3.18 -3.23 2.74
C 0.88 -0.55 0.15
N 2.34 -2.33 2.08
C 2.62 -2.31 0.83
C -2.58 0.74 -1.73
C -1.70 2.24 -0.54
H -3.15 2.14 1.99
H -1.34 3.21 -0.25
H 0.60 -0.51 2.25
H 3.40 -2.94 0.42
C -2.58 1.78 2.84
C 1.41 -0.58 -1.95
H -0.38 0.83 -3.32
C -1.60 1.08 0.15
H 1.91 0.82 -3.46
C -1.48 1.04 2.67
H -0.93 0.69 3.54
H 2.88 -3.17 3.65
N 2.21 -1.45 -1.43
H -3.08 0.15 -2.49
O 0.58 0.02 -1.07
C 1.33 -0.10 -3.36
C 1.90 -1.44 -0.07

C=C/C(=C/c1sncc1OCc1nnon1)c1nnc[nH]1, C11H9N7O2S:

Rotational constants (GHz): 0.404, 0.231, 0.202

30
C=C/C(=C/c1sncc1OCc1nnon1)c1nnc[nH]1
N -0.51 3.24 -2.06
C -0.34 1.61 -0.41
N -2.28 -0.89 -0.32
N 2.83 1.84 0.81
C -1.09 -1.48 -0.01
H 1.25 -0.71 -2.40
C 1.77 1.79 1.54
N -1.11 -1.91 1.23
H 0.81 -4.96 -0.79
O 3.44 2.99 1.15
H 1.15 -0.14 0.95
N -2.33 -1.57 1.76
H 0.46 0.40 2.49
C 0.74 0.71 1.49
H -2.53 -0.46 -1.19
N 2.67 3.63 2.12
C -0.65 2.94 -0.78
H -0.47 -4.06 0.21
H -4.01 -0.58 0.92
O -0.46 1.19 0.88
C -3.01 -0.96 0.82
C 0.03 -1.60 -0.96
H -0.97 3.69 -0.08
C 0.30 -4.04 -0.56
N 1.67 2.91 2.35
S 0.01 1.91 -2.87
C 0.48 -0.53 -1.65
H 1.43 -2.92 -1.93
C 0.05 0.86 -1.51
C 0.64 -2.91 -1.19

C=C/C(=C\c1sncc1OCc1nnon1)c1nnc[nH]1, C11H9N7O2S:

Rotational constants (GHz): 0.474, 0.167, 0.144

30
C=C/C(=C\c1sncc1OCc1nnon1)c1nnc[nH]1
C -0.49 -1.80 -2.06
N 2.70 1.67 1.90
H -0.40 -1.41 0.46
C 2.12 0.93 2.81
C -0.78 -0.53 -1.40
C -1.11 1.87 2.78
H -0.74 1.59 -1.86
N -0.47 -2.99 -1.48
H -2.29 -0.31 -3.71
C -0.98 0.63 0.82
N -1.78 2.69 1.99
H 0.44 -3.68 -4.47
H 1.83 -1.14 3.18
O 0.05 -0.28 2.85
S -1.86 2.06 0.48
H -2.06 1.52 -3.87
N -0.12 -1.93 -3.36
O 3.16 2.74 2.57
C -1.12 0.64 -2.21
N 2.81 2.61 3.92
C 0.12 -3.25 -3.54
N 2.19 1.53 4.05
C 1.43 -0.36 2.53
H -0.03 -1.18 -4.03
C -1.85 0.61 -3.33
H 1.59 -0.63 1.49
C -0.64 0.69 2.16
N -0.08 -3.91 -2.43
H -0.95 2.12 3.82
C -0.69 -0.49 -0.05

C=C/C(=N/O)[C@]1(B(O)O)CO[C@](NO)(C(F)F)C1, C8H13BF2N2O5:

Rotational constants (GHz): 0.649, 0.317, 0.269

31
C=C/C(=N/O)[C@]1(B(O)O)CO[C@](NO)(C(F)F)C1
H 2.48 1.72 -1.50
F -1.14 2.94 -0.91
H 2.50 -0.11 0.18
C 0.20 0.40 -1.05
H -2.78 -3.43 0.90
F 0.54 3.02 -2.31
H -0.69 0.64 -1.63
O 2.79 2.78 0.09
H 0.14 -3.22 -2.05
H -1.52 1.03 1.00
B 1.07 -1.32 0.76
H -3.04 -0.39 0.67
O 0.75 -2.39 1.54
C -0.17 -0.48 0.17
H 0.92 -0.08 -1.71
C -1.29 -1.44 -0.14
C -0.52 0.61 1.18
C -2.59 -1.37 0.54
C 0.78 1.66 -0.41
H 0.59 3.84 -0.48
C -3.22 -2.45 1.00
N -1.16 -2.40 -0.98
H 3.01 2.48 0.97
O 0.46 1.63 0.96
H 1.54 -2.80 1.91
O 2.37 -0.96 0.63
H -0.45 0.31 2.22
N 2.23 1.61 -0.52
H -4.19 -2.37 1.48
O 0.15 -2.43 -1.50
C 0.22 2.95 -0.99

C=C/C(=N/O)[C@]1(B(O)O)CO[C@@](NO)(C(F)F)C1, C8H13BF2N2O5:

Rotational constants (GHz): 0.619, 0.322, 0.271

31
C=C/C(=N/O)[C@]1(B(O)O)CO[C@@](NO)(C(F)F)C1
H 0.19 -0.24 -2.38
H -0.71 2.18 1.82
H 2.25 -0.90 -1.38
N -1.36 -2.24 0.80
H 1.00 -3.65 0.49
N -0.40 2.68 -1.32
C 0.05 -0.29 0.96
C 1.00 -2.69 1.01
H -2.05 -1.67 0.33
H -1.78 -4.07 1.00
F 0.80 -2.89 2.33
B 1.88 0.80 -0.52
H -0.90 -0.03 1.43
H -2.83 3.13 -0.17
C -0.42 1.88 -0.32
O 2.42 1.91 0.05
H 3.37 1.95 -0.07
O 0.20 -1.69 -0.95
O 0.34 2.15 -2.38
H -2.85 3.33 1.67
H 0.83 -0.19 1.72
C 0.31 0.56 -0.31
C -0.22 -0.40 -1.39
C -1.17 2.35 0.86
O 2.69 -0.07 -1.17
H -1.32 -0.35 -1.46
H 0.38 2.88 -2.99
F 2.23 -2.13 0.87
C -0.05 -1.74 0.45
C -2.35 2.97 0.78
O -1.53 -3.55 0.23